**Conformers of CN(C)[C@H]1CNC[C@H]2[C@H]1Cc1cnncc1[C@@H]2C#N (calculated, isolated molecules, atoms numbered as in the SMILES, hydrogens last, machine-learned potential, ±0.1 kcal/mol)**

conformer: shape | energy above the lowest (kcal/mol)
- 1: C1-N2-C4-C5 -51°; N2 on C4 axial; C17 on C8 equatorial; C10 on C9 equatorial | 0.00
- 2: C1-N2-C4-C5 -48°; N2 on C4 axial; C17 on C8 equatorial; C10 on C9 equatorial | 1.17
- 3: C1-N2-C4-C5 18°; N2 on C4 axial; C17 on C8 equatorial; C10 on C9 equatorial | 2.42
- 4: C1-N2-C4-C5 -168°; N2 on C4 axial; C17 on C8 equatorial; C10 on C9 equatorial | 2.68
- 5: C1-N2-C4-C5 -61° | 4.38